Computed geometry (gas phase, Å, at the energy minimum):

**ONc1cc(C[C@H]2CN[C@H]3CCCO[C@H]23)ccn1, C13H19N3O2**

37
ONc1cc(C[C@H]2CN[C@H]3CCCO[C@H]23)ccn1
O 3.57 -1.02 0.53
N 3.99 0.33 0.42
C 2.89 1.21 0.31
C 1.69 0.96 0.96
C 0.67 1.90 0.86
C -0.66 1.64 1.50
C -1.59 0.74 0.67
C -2.07 1.33 -0.68
N -2.23 0.20 -1.63
C -2.02 -1.01 -0.84
C -1.52 -2.24 -1.56
C -1.21 -3.28 -0.47
C -0.30 -2.72 0.62
O -0.82 -1.54 1.22
C -1.02 -0.58 0.21
C 0.93 3.06 0.13
C 2.17 3.21 -0.47
N 3.14 2.30 -0.40
H 3.98 -1.30 1.35
H 4.55 0.41 -0.42
H 1.54 0.04 1.52
H -0.51 1.15 2.47
H -1.17 2.58 1.70
H -2.46 0.51 1.29
H -1.35 2.05 -1.07
H -3.02 1.86 -0.55
H -1.50 0.26 -2.33
H -2.96 -1.26 -0.33
H -2.24 -2.62 -2.28
H -0.60 -1.99 -2.10
H -2.15 -3.61 -0.01
H -0.74 -4.16 -0.91
H -0.18 -3.44 1.42
H 0.69 -2.50 0.20
H -0.06 -0.41 -0.32
H 0.18 3.83 0.04
H 2.39 4.10 -1.04

Rotational constants (GHz): 0.601, 0.323, 0.249

**ONc1cc(C[C@H]2CN[C@H]3CCCO[C@@H]23)ccn1, C13H19N3O2**

37
ONc1cc(C[C@H]2CN[C@H]3CCCO[C@@H]23)ccn1
O -4.05 1.60 2.71
N -4.64 1.27 1.46
C -3.71 0.67 0.58
C -2.68 -0.14 1.05
C -1.85 -0.76 0.12
C -0.68 -1.59 0.58
C 0.48 -0.72 1.02
C 1.71 -1.47 1.51
N 2.71 -0.40 1.59
C 2.49 0.51 0.45
C 3.50 0.38 -0.68
C 2.90 1.00 -1.93
C 1.66 0.19 -2.34
O 1.16 -0.59 -1.26
C 1.07 0.17 -0.07
C -2.10 -0.54 -1.23
C -3.16 0.29 -1.58
N -3.95 0.90 -0.70
H -4.62 1.16 3.34
H -4.97 2.13 1.04
H -2.53 -0.27 2.11
H -0.99 -2.22 1.42
H -0.36 -2.24 -0.23
H 0.16 -0.06 1.83
H 1.97 -2.25 0.78
H 1.57 -1.93 2.48
H 3.65 -0.76 1.58
H 2.50 1.55 0.82
H 4.44 0.87 -0.41
H 3.71 -0.68 -0.86
H 3.61 1.03 -2.76
H 2.62 2.04 -1.72
H 1.92 -0.53 -3.12
H 0.87 0.84 -2.72
H 0.47 1.06 -0.25
H -1.48 -0.99 -1.99
H -3.38 0.48 -2.63

Rotational constants (GHz): 0.781, 0.236, 0.209

**ONc1cc(C[C@H]2CN[C@@H]3CCCO[C@H]23)ccn1, C13H19N3O2**

37
ONc1cc(C[C@H]2CN[C@@H]3CCCO[C@H]23)ccn1
O 1.10 5.16 -0.16
N -0.30 5.35 -0.25
C -1.00 4.13 -0.29
C -0.53 2.99 0.37
C -1.31 1.84 0.35
C -0.84 0.57 1.00
C -0.50 -0.50 -0.04
C 0.67 -0.08 -0.97
N 1.67 -1.16 -0.96
C 1.52 -1.74 0.38
C 2.22 -3.08 0.56
C 1.45 -4.20 -0.13
C -0.01 -4.13 0.26
O -0.57 -2.88 -0.11
C 0.01 -1.80 0.61
C -2.53 1.90 -0.33
C -2.90 3.08 -0.95
N -2.15 4.18 -0.95
H 1.33 5.67 0.63
H -0.49 5.87 -1.10
H 0.43 3.01 0.87
H -1.63 0.19 1.65
H 0.03 0.77 1.62
H -1.39 -0.75 -0.61
H 1.14 0.82 -0.58
H 0.35 0.13 -1.99
H 1.38 -1.87 -1.62
H 1.95 -1.02 1.09
H 3.24 -3.01 0.19
H 2.27 -3.30 1.63
H 1.53 -4.12 -1.22
H 1.86 -5.17 0.15
H -0.12 -4.27 1.34
H -0.61 -4.88 -0.25
H -0.26 -1.88 1.67
H -3.18 1.03 -0.37
H -3.84 3.15 -1.48

Rotational constants (GHz): 1.042, 0.186, 0.168

**ONc1cc(C[C@H]2CN[C@@H]3CCCO[C@@H]23)ccn1, C13H19N3O2**

37
ONc1cc(C[C@H]2CN[C@@H]3CCCO[C@@H]23)ccn1
O 2.11 -0.73 -4.84
N 3.24 -0.81 -3.99
C 2.90 -1.24 -2.70
C 1.67 -0.94 -2.12
C 1.44 -1.33 -0.81
C 0.15 -1.02 -0.11
C 0.31 0.11 0.92
C 0.62 1.49 0.26
N -0.53 2.39 0.50
C -1.63 1.49 0.78
C -2.86 2.04 1.47
C -3.76 0.85 1.79
C -3.01 -0.26 2.54
O -1.85 -0.70 1.85
C -1.00 0.41 1.64
C 2.47 -1.99 -0.13
C 3.66 -2.24 -0.81
N 3.88 -1.88 -2.07
H 2.13 0.17 -5.16
H 3.89 -1.46 -4.40
H 0.91 -0.44 -2.69
H -0.61 -0.74 -0.85
H -0.21 -1.91 0.41
H 1.09 -0.18 1.62
H 0.76 1.37 -0.81
H 1.53 1.94 0.66
H -0.35 2.95 1.33
H -1.94 1.03 -0.16
H -2.55 2.54 2.40
H -3.38 2.78 0.86
H -4.15 0.43 0.86
H -4.62 1.15 2.39
H -2.72 0.10 3.53
H -3.64 -1.14 2.66
H -0.77 0.87 2.62
H 2.35 -2.32 0.89
H 4.47 -2.77 -0.32

Rotational constants (GHz): 0.925, 0.191, 0.177

**CS(=O)(=O)c1cccnc1Cl, C6H6ClNO2S**

17
CS(=O)(=O)c1cccnc1Cl
C -2.25 0.41 -1.23
S -1.20 1.30 -0.13
O -0.75 2.49 -0.79
O -1.86 1.38 1.13
C 0.20 0.23 0.11
C 0.41 -0.26 1.40
C 1.52 -1.05 1.65
C 2.38 -1.33 0.60
N 2.19 -0.87 -0.64
C 1.14 -0.11 -0.87
Cl 0.96 0.44 -2.50
H -1.74 0.24 -2.17
H -2.53 -0.53 -0.75
H -3.12 1.04 -1.37
H -0.30 -0.00 2.17
H 1.71 -1.44 2.64
H 3.26 -1.94 0.75

Rotational constants (GHz): 1.256, 0.820, 0.558

**C=C[C@H](O/C=C\CC(=O)O)c1cccs1, C11H12O3S**

27
C=C[C@H](O/C=C\CC(=O)O)c1cccs1
C 2.41 -1.53 2.56
C 2.49 -0.46 1.78
C 1.32 0.32 1.28
O 0.12 -0.27 1.79
C -0.94 0.60 1.81
C -2.02 0.44 1.04
C -2.15 -0.64 0.01
C -2.52 -0.09 -1.34
O -2.78 1.06 -1.59
O -2.54 -1.06 -2.27
C 1.26 0.38 -0.22
C 0.77 1.39 -0.99
C 0.72 1.06 -2.37
C 1.18 -0.21 -2.61
S 1.66 -0.99 -1.18
H 3.30 -2.05 2.87
H 1.45 -1.90 2.90
H 3.46 -0.09 1.44
H 1.38 1.35 1.65
H -0.85 1.42 2.51
H -2.83 1.14 1.15
H -2.92 -1.36 0.28
H -1.22 -1.20 -0.09
H -2.79 -0.63 -3.10
H 0.43 2.33 -0.59
H 0.36 1.72 -3.15
H 1.26 -0.71 -3.56

Rotational constants (GHz): 0.762, 0.465, 0.354